Bonds broken and formed, computed (isolated molecules, 298.15 K, bond dissociation enthalpies in kcal/mol, machine-learned potential, ±0.4 kcal/mol)

C#CC(C)=N + S -> CC(=N)S + C#C; broken C-C in C#CC(C)=N 122.3, S-H in S 90.9; formed C-S in CC(=N)S 75.7, C-H in C#C 133.2; ΔH 213.2 - 208.9 = 4.3 kcal/mol

NN1CC(F)CC1=O + N -> NN + O=C1CC(F)CN1; broken N-N in NN1CC(F)CC1=O 76.3, N-H in N 107.2; formed N-N in NN 65.4, N-H in O=C1CC(F)CN1 108.5; ΔH 183.5 - 173.9 = 9.6 kcal/mol